Reaction enthalpies from bond strengths (computed, gas phase, 298.15 K, bond dissociation enthalpies in kJ/mol, from a machine-learned potential, ±2 kJ/mol):

CN(C)C1CCN(N)CC1 + [H][H] → CNC + NN1CCCCC1
Broken: N-C in CN(C)C1CCN(N)CC1 325.9, H-H in [H][H] 435.4
Formed: N-H in CNC 392.6, C-H in NN1CCCCC1 415.6
ΔH = 761.3 - 808.2 = -46.9 kJ/mol

N#CC1CC(=O)N(Cc2ccccc2)C1 + N → N#CC1CC(=O)N(N)C1 + Cc1ccccc1
Broken: N-C in N#CC1CC(=O)N(Cc2ccccc2)C1 352.7, N-H in N 448.6
Formed: N-N in N#CC1CC(=O)N(N)C1 319.6, C-H in Cc1ccccc1 374.7
ΔH = 801.3 - 694.3 = 107.0 kJ/mol